Calculated conformers (isolated molecules, atoms numbered as in the SMILES, hydrogens last, from a machine-learned potential, ±0.4 kJ/mol)

CSC(C)(O)O:

{"conformer": "1", "shape": "C1-S2-C3-C4 62°; S2-C3-O5-H13 -55°; S2-C3-O6-H14 -177°", "energy_above_the_lowest_kj_per_mol": 0.00}
{"conformer": "2", "shape": "C1-S2-C3-C4 68°; S2-C3-O5-H13 -49°; S2-C3-O6-H14 49°", "energy_above_the_lowest_kj_per_mol": 0.10}
{"conformer": "3", "shape": "C1-S2-C3-C4 178°; S2-C3-O5-H13 59°; S2-C3-O6-H14 -174°", "energy_above_the_lowest_kj_per_mol": 5.35}
{"conformer": "4", "shape": "C1-S2-C3-C4 -179°; S2-C3-O5-H13 52°; S2-C3-O6-H14 -59°", "energy_above_the_lowest_kj_per_mol": 8.87}

CSC(O)(O)CC#N:

{"conformer": "1", "shape": "C1-S2-C3-O4 55°; S2-C3-O4-H12 59°; S2-C3-O5-H13 178°; S2-C3-C6-C7 -171°", "energy_above_the_lowest_kj_per_mol": 0.00}
{"conformer": "2", "shape": "C1-S2-C3-O4 -166°; S2-C3-O4-H12 45°; S2-C3-O5-H13 -48°; S2-C3-C6-C7 -63°", "energy_above_the_lowest_kj_per_mol": 2.07}
{"conformer": "3", "shape": "C1-S2-C3-O4 -69°; S2-C3-O4-H12 -40°; S2-C3-O5-H13 -88°; S2-C3-C6-C7 62°", "energy_above_the_lowest_kj_per_mol": 4.55}
{"conformer": "4", "shape": "C1-S2-C3-O4 61°; S2-C3-O4-H12 -71°; S2-C3-O5-H13 -179°; S2-C3-C6-C7 170°", "energy_above_the_lowest_kj_per_mol": 5.50}
{"conformer": "5", "shape": "C1-S2-C3-O4 63°; S2-C3-O4-H12 49°; S2-C3-O5-H13 -171°; S2-C3-C6-C7 -57°", "energy_above_the_lowest_kj_per_mol": 6.79}

CSC(O)(O)CC1CC1:

{"conformer": "1", "shape": "C1-S2-C3-O4 -166°; S2-C3-O4-H13 62°; S2-C3-O5-H14 165°; S2-C3-C6-C7 -177°; C3-C6-C7-C8 157°", "energy_above_the_lowest_kj_per_mol": 0.00}
{"conformer": "2", "shape": "C1-S2-C3-O4 57°; S2-C3-O4-H13 58°; S2-C3-O5-H14 164°; S2-C3-C6-C7 -173°; C3-C6-C7-C8 157°", "energy_above_the_lowest_kj_per_mol": 0.02}
{"conformer": "3", "shape": "C1-S2-C3-O4 178°; S2-C3-O4-H13 170°; S2-C3-O5-H14 54°; S2-C3-C6-C7 -60°; C3-C6-C7-C8 -161°", "energy_above_the_lowest_kj_per_mol": 6.60}
{"conformer": "4", "shape": "C1-S2-C3-O4 -177°; S2-C3-O4-H13 175°; S2-C3-O5-H14 -51°; S2-C3-C6-C7 60°; C3-C6-C7-C8 -98°", "energy_above_the_lowest_kj_per_mol": 6.96}
{"conformer": "5", "shape": "C1-S2-C3-O4 179°; S2-C3-O4-H13 -178°; S2-C3-O5-H14 53°; S2-C3-C6-C7 -167°; C3-C6-C7-C8 -150°", "energy_above_the_lowest_kj_per_mol": 7.30}

CSC(O)(O)CCN:

{"conformer": "1", "shape": "C1-S2-C3-O4 -45°; S2-C3-O4-H12 156°; S2-C3-O5-H13 66°; S2-C3-C6-C7 179°; C3-C6-C7-N8 65°; hydrogen bond O4-H···N8 1.85 Å", "energy_above_the_lowest_kj_per_mol": 0.00}
{"conformer": "2", "shape": "C1-S2-C3-O4 59°; S2-C3-O4-H12 62°; S2-C3-O5-H13 92°; S2-C3-C6-C7 -60°; C3-C6-C7-N8 -63°; hydrogen bond O5-H···N8 1.85 Å", "energy_above_the_lowest_kj_per_mol": 0.38}
{"conformer": "3", "shape": "C1-S2-C3-O4 -57°; S2-C3-O4-H12 -86°; S2-C3-O5-H13 -138°; S2-C3-C6-C7 63°; C3-C6-C7-N8 62°; hydrogen bond O4-H···N8 1.85 Å", "energy_above_the_lowest_kj_per_mol": 4.89}
{"conformer": "4", "shape": "C1-S2-C3-O4 179°; S2-C3-O4-H12 86°; S2-C3-O5-H13 65°; S2-C3-C6-C7 -50°; C3-C6-C7-N8 -47°; hydrogen bond O4-H···N8 1.88 Å", "energy_above_the_lowest_kj_per_mol": 5.74}
{"conformer": "5", "shape": "C1-S2-C3-O4 65°; S2-C3-O4-H12 -83°; S2-C3-O5-H13 -155°; S2-C3-C6-C7 -179°; C3-C6-C7-N8 -63°; hydrogen bond O5-H···N8 1.86 Å", "energy_above_the_lowest_kj_per_mol": 6.73}

CSC(O)(O)CCO:

{"conformer": "1", "shape": "C1-S2-C3-O4 46°; S2-C3-O4-H12 -158°; S2-C3-O5-H13 -64°; S2-C3-C6-C7 -175°; C3-C6-C7-O8 -65°; hydrogen bond O4-H···O8 1.87 Å", "energy_above_the_lowest_kj_per_mol": 0.00}
{"conformer": "2", "shape": "C1-S2-C3-O4 -177°; S2-C3-O4-H12 -88°; S2-C3-O5-H13 -63°; S2-C3-C6-C7 55°; C3-C6-C7-O8 61°; hydrogen bond O4-H···O8 1.88 Å", "energy_above_the_lowest_kj_per_mol": 1.26}
{"conformer": "3", "shape": "C1-S2-C3-O4 -178°; S2-C3-O4-H12 -177°; S2-C3-O5-H13 50°; S2-C3-C6-C7 -55°; C3-C6-C7-O8 -65°; hydrogen bond O8-H···O4 2.14 Å", "energy_above_the_lowest_kj_per_mol": 7.06}
{"conformer": "4", "shape": "C1-S2-C3-O4 173°; S2-C3-O4-H12 -59°; S2-C3-O5-H13 -173°; S2-C3-C6-C7 -57°; C3-C6-C7-O8 81°", "energy_above_the_lowest_kj_per_mol": 7.78}
{"conformer": "5", "shape": "C1-S2-C3-O4 165°; S2-C3-O4-H12 -57°; S2-C3-O5-H13 -174°; S2-C3-C6-C7 -67°; C3-C6-C7-O8 -76°; hydrogen bond O8-H···O4 2.05 Å", "energy_above_the_lowest_kj_per_mol": 8.14}

CSC(O)(O)Cc1ccc([N+](=O)[O-])cc1:

{"conformer": "1", "shape": "C1-S2-C3-O4 -165°; S2-C3-O4-H19 60°; S2-C3-O5-H20 175°; S2-C3-C6-C7 -175°; C3-C6-C7-C8 96°", "energy_above_the_lowest_kj_per_mol": 0.00}
{"conformer": "2", "shape": "C1-S2-C3-O4 -177°; S2-C3-O4-H19 -175°; S2-C3-O5-H20 -57°; S2-C3-C6-C7 171°; C3-C6-C7-C8 82°", "energy_above_the_lowest_kj_per_mol": 0.13}
{"conformer": "3", "shape": "C1-S2-C3-O4 -162°; S2-C3-O4-H19 44°; S2-C3-O5-H20 -53°; S2-C3-C6-C7 -58°; C3-C6-C7-C8 103°", "energy_above_the_lowest_kj_per_mol": 0.74}
{"conformer": "4", "shape": "C1-S2-C3-O4 51°; S2-C3-O4-H19 51°; S2-C3-O5-H20 -44°; S2-C3-C6-C7 -54°; C3-C6-C7-C8 -74°", "energy_above_the_lowest_kj_per_mol": 3.26}
{"conformer": "5", "shape": "C1-S2-C3-O4 42°; S2-C3-O4-H19 56°; S2-C3-O5-H20 170°; S2-C3-C6-C7 60°; C3-C6-C7-C8 74°", "energy_above_the_lowest_kj_per_mol": 4.82}